Calculated conformers of O=C1CC[C@H](F)C[C@@H]1O (isolated molecules, atoms numbered as in the SMILES, hydrogens last, from a machine-learned potential, ±0.4 kJ/mol)

conformer: shape | ΔE (kJ/mol)
- 1: C7-C8-O9-H18 -126°; hydrogen bond O9-H···O1 2.03 Å | 0.0
- 2: C7-C8-O9-H18 -126°; hydrogen bond O9-H···O1 2.03 Å | 11.3
- 3: C7-C8-O9-H18 -128°; hydrogen bond O9-H···O1 2.04 Å | 12.0
- 4: C7-C8-O9-H18 -33° | 13.8